Calculated heats of reaction (isolated molecules, 298.15 K, ±0.6 kcal/mol)

reaction: type, heat of reaction (kcal/mol)
OC1CNCOC1 = C1=COCNC1 + O (water): loss of water, 7.9
OC1CNCOC1 = O=C1CNCOC1 + [H][H] (hydrogen): loss of hydrogen from the alcohol, 19.4
OC1CNCOC1 + ClCl (chlorine) = OC1COCNC1Cl + Cl (hydrogen chloride): chlorination of a saturated carbon, -33.3
OC1CNCOC1 + ClCl (chlorine) = OC1(Cl)CNCOC1 + Cl (hydrogen chloride): chlorination of a saturated carbon, -34.0
FC1CCC(Br)C1 = FC1CC=CC1 + Br (hydrogen bromide): loss of hydrogen bromide, 16.2
FC1CCC(Br)C1 + ClCl (chlorine) = FC1CCC(Br)C1Cl + Cl (hydrogen chloride): chlorination of a saturated carbon, -26.7
FC1CCC(Br)C1 + Cl (hydrogen chloride) = FC1CCC(Cl)C1 + Br (hydrogen bromide): exchange of bromine for chlorine, 1.8
FC1CCC(Br)C1 + N (ammonia) = NC1CCC(F)C1 + Br (hydrogen bromide): exchange of bromine for amino, 5.2
C=CNC(C=C)B(O)O + O (water) = C=CC(NCCO)B(O)O: addition of water to the C=C bond, -1.3
C=CNC(C=C)B(O)O + C=CC=C (1,3-butadiene) = C=CNC(B(O)O)C1CC=CCC1: Diels-Alder reaction with 1,3-butadiene, -35.4
C=CNC(C=C)B(O)O + O (water) = C=CNC(B(O)O)C(C)O: addition of water to the C=C bond, -13.3
C=CNC(C=C)B(O)O + ClCl (chlorine) = C=CNC(Cl)(C=C)B(O)O + Cl (hydrogen chloride): chlorination of a saturated carbon, -31.3
CC(CC=O)CCN + CO (methanol) = COC(O)CC(C)CCN: addition of methanol to the carbonyl group, -10.3
CC(CC=O)CCN + CN (methylamine) = CN=CCC(C)CCN + O (water): imine formation with methylamine, -2.8
CC(CC=O)CCN + ClCl (chlorine) = CC(CC=O)C(Cl)CN + Cl (hydrogen chloride): chlorination of a saturated carbon, -32.0
CC(CC=O)CCN + OO (hydrogen peroxide) = CC(CCN)CC(=O)O + O (water): oxidation of the C(=O)-H group with hydrogen peroxide, -89.0
CCc1ccc(N)s1 + ClCl (chlorine) = CC(Cl)c1ccc(N)s1 + Cl (hydrogen chloride): chlorination of a saturated carbon, -30.5
CCc1ccc(N)s1 + ClCl (chlorine) = CCc1cc(Cl)c(N)s1 + Cl (hydrogen chloride): chlorination of the aromatic ring, -29.6
CCc1ccc(N)s1 + ClCl (chlorine) = CCc1sc(N)cc1Cl + Cl (hydrogen chloride): chlorination of the aromatic ring, -29.2
CCc1ccc(N)s1 + O[N+](=O)[O-] (nitric acid) = CCc1sc(N)cc1[N+](=O)[O-] + O (water): nitration of the aromatic ring with nitric acid, -30.6
NCC(CS)C(F)(F)F + ClCl (chlorine) = NCC(C(S)Cl)C(F)(F)F + Cl (hydrogen chloride): chlorination of a saturated carbon, -24.6
NCC(CS)C(F)(F)F + C (methane) = CCS + NCCC(F)(F)F: exchange of groups with methane, 3.7
NCC(CS)C(F)(F)F + ClCl (chlorine) = NC(Cl)C(CS)C(F)(F)F + Cl (hydrogen chloride): chlorination of a saturated carbon, -29.8
NCC(CS)C(F)(F)F + C (methane) = CC(CS)C(F)(F)F + CN (methylamine): exchange of groups with methane, 4.8
CCC1C=CC=CC=C1 + [H][H] (hydrogen) = CCC1C=CC=CCC1: hydrogenation of the C=C bond, -20.7
CCC1C=CC=CC=C1 + Br (hydrogen bromide) = CCC1C=CC=CCC1Br: addition of hydrogen bromide to the C=C bond, -10.4
CCC1C=CC=CC=C1 + ClCl (chlorine) = CCC1(Cl)C=CC=CC=C1 + Cl (hydrogen chloride): chlorination of a saturated carbon, -29.8
CCC1C=CC=CC=C1 + O (water) = CCC1C=CC=CCC1O: addition of water to the C=C bond, -3.9
C=Cc1ccc(O)nn1 + O (water) = OCCc1ccc(O)nn1: addition of water to the C=C bond, -9.4
C=Cc1ccc(O)nn1 + Cl (hydrogen chloride) = Oc1ccc(CCCl)nn1: addition of hydrogen chloride to the C=C bond, -13.6
C=Cc1ccc(O)nn1 + Br (hydrogen bromide) = CC(Br)c1ccc(O)nn1: addition of hydrogen bromide to the C=C bond, -16.5
C=Cc1ccc(O)nn1 + C (methane) = C=C (ethylene) + Cc1ccc(O)nn1: exchange of groups with methane, 6.3
CCNS(=O)(=O)CBr + N (ammonia) = CCNS(=O)(=O)CN + Br (hydrogen bromide): exchange of bromine for amino, -1.0
CCNS(=O)(=O)CBr + ClCl (chlorine) = O=S(=O)(CBr)NCCCl + Cl (hydrogen chloride): chlorination of a saturated carbon, -28.4
CCNS(=O)(=O)CBr + Cl (hydrogen chloride) = CCNS(=O)(=O)CCl + Br (hydrogen bromide): exchange of bromine for chlorine, 2.5
CCNS(=O)(=O)CBr + ClCl (chlorine) = CCNS(=O)(=O)C(Cl)Br + Cl (hydrogen chloride): chlorination of a saturated carbon, -22.4
OCC1CCN(O)CC1 + ClCl (chlorine) = OCC1CCN(O)C(Cl)C1 + Cl (hydrogen chloride): chlorination of a saturated carbon, -34.0
OCC1CCN(O)CC1 = O=CC1CCN(O)CC1 + [H][H] (hydrogen): loss of hydrogen from the alcohol, 17.3
OCC1CCN(O)CC1 + ClCl (chlorine) = OCC1CCN(O)CC1Cl + Cl (hydrogen chloride): chlorination of a saturated carbon, -31.0
OCC1CCN(O)CC1 + C (methane) = CC1CCN(O)CC1 + CO (methanol): exchange of groups with methane, 5.3
NCSCC1CC1 + ClCl (chlorine) = NC(Cl)SCC1CC1 + Cl (hydrogen chloride): chlorination of a saturated carbon, -32.4
NCSCC1CC1 + C (methane) = CC1CC1 (methylcyclopropane) + CSCN: exchange of groups with methane, 3.7
NCSCC1CC1 + [H][H] (hydrogen) = CCCCSCN: opening of the three-membered ring with hydrogen, -35.8
NCSCC1CC1 + ClCl (chlorine) = NCSCC1CC1Cl + Cl (hydrogen chloride): chlorination of a saturated carbon, -29.0
COC(=O)C=CCS + O (water) = COC(=O)C(O)CCS: addition of water to the C=C bond, -9.2
COC(=O)C=CCS + Cl (hydrogen chloride) = COC(=O)C(Cl)CCS: addition of hydrogen chloride to the C=C bond, -10.4
COC(=O)C=CCS + ClCl (chlorine) = COC(=O)C=CC(S)Cl + Cl (hydrogen chloride): chlorination of a saturated carbon, -26.3
COC(=O)C=CCS + Cl (hydrogen chloride) = COC(=O)CC(Cl)CS: addition of hydrogen chloride to the C=C bond, -14.2